## Calculated reaction energies (gas phase, 298.15 K, ±0.7 kcal/mol)

reaction	type	reaction enthalpy (kcal/mol)
C=CC1CCC=C1[Si](C)(C)C + Cl -> C=CC1CCC(Cl)C1[Si](C)(C)C	addition of hydrogen chloride to the C=C bond	-11.8
C1NC2CCC3CCC32O1 + ClCl -> ClC1NC2CCC3CCC32O1 + Cl	chlorination of a saturated carbon	-36.4
COCS(=O)(=O)O + ClCl -> COC(Cl)S(=O)(=O)O + Cl	chlorination of a saturated carbon	-26.5